# Proton affinities (calculated, gas phase, 298.15 K, ±0.02 eV)

## C=CCC=CCSC

ion formed: atom; proton affinity (eV)
- C=CCC=CC[SH+]C: S; 8.844

## CCCC(=O)CBr

- CCCC(=[OH+])CBr: O; 8.514

## CCN(C)C(=O)COC

- CCN(C)C(=[OH+])COC: O; 9.774